Geometry, calculated (isolated molecules, Å, at the energy minimum)

**CN(CC=O)[C@H]1[C@@H](CO)[C@@H]1C(F)(F)F, C8H12F3NO2**

Rotational constants (GHz): 1.242, 0.391, 0.347

26
C8H12F3NO2
C -2.1404 -0.0571 -0.1748
N -0.7812 0.4747 -0.1983
C -0.6606 1.5801 -1.1236
C -1.2926 2.8568 -0.6276
O -1.8140 2.9913 0.4492
C 0.1749 -0.5512 -0.5155
C 1.5468 -0.4685 0.0929
C 1.9255 0.6752 1.0139
O 0.9551 0.9739 1.9884
C 0.5669 -1.4928 0.5836
C 0.7566 -2.9333 0.2688
F -0.4096 -3.5953 0.2728
F 1.3078 -3.1214 -0.9404
F 1.5502 -3.5360 1.1608
H -2.1947 -0.8669 0.5486
H -2.8302 0.7265 0.1255
H -2.4370 -0.4471 -1.1577
H -1.0918 1.3580 -2.1148
H 0.3970 1.8003 -1.2965
H -1.2372 3.6968 -1.3435
H 0.1063 -0.9861 -1.5121
H 2.3525 -0.8315 -0.5318
H 2.1573 1.5581 0.4057
H 2.8343 0.4068 1.5507
H 0.1179 1.0989 1.5161
H 0.1402 -1.3104 1.5599

**NC(=O)[C@H]1CCC(=O)[C@@H](S)C1, C7H11NO2S**

Rotational constants (GHz): 1.613, 0.588, 0.481

22
C7H11NO2S
N 0.3573 -1.8817 2.6177
C -0.0235 -0.6679 2.1407
O -0.2343 0.2813 2.8700
C -0.1407 -0.5640 0.6304
C -1.4247 0.1673 0.2531
C -1.5222 0.3735 -1.2604
C -0.2896 1.0655 -1.7905
O -0.3394 2.1004 -2.4129
C 1.0111 0.3594 -1.4277
S 2.4771 1.1882 -2.0860
C 1.0773 0.1978 0.0971
H 0.5522 -2.6523 2.0102
H 0.5072 -1.9805 3.6051
H -0.1511 -1.5679 0.1925
H -2.2954 -0.3856 0.6062
H -1.4286 1.1301 0.7649
H -2.3909 0.9700 -1.5289
H -1.6033 -0.5972 -1.7581
H 0.9571 -0.6361 -1.8779
H 1.7896 2.2328 -2.5691
H 1.1138 1.1845 0.5625
H 2.0013 -0.3176 0.3613

**Oc1cc(/N=C\Nc2ncns2)ccn1, C8H7N5OS**

Rotational constants (GHz): 1.209, 0.252, 0.234

22
C8H7N5OS
O -1.7784 1.1650 3.4715
C -0.8851 0.3190 2.9212
C -0.0249 0.8213 1.9440
C 0.8896 -0.0572 1.3817
N 1.8124 0.3810 0.4183
C 1.4292 0.4694 -0.7912
N 0.1615 0.1552 -1.2494
C -0.2024 0.2539 -2.5654
N 0.5997 0.6476 -3.5198
C -0.1024 0.6188 -4.6904
N -1.3553 0.2416 -4.7102
S -1.7777 -0.1325 -3.1518
C 0.9071 -1.3874 1.8207
C 0.0001 -1.7647 2.7915
N -0.8952 -0.9333 3.3445
H -2.2754 0.6438 4.1124
H -0.0659 1.8608 1.6549
H 2.1066 0.8046 -1.5645
H -0.5231 -0.1440 -0.5739
H 0.3826 0.9110 -5.6091
H 1.6176 -2.0898 1.4126
H -0.0207 -2.7840 3.1525

**N#CCC(=O)C(=O)C(F)(F)F, C5H2F3NO2**

Rotational constants (GHz): 2.633, 0.603, 0.539

13
C5H2F3NO2
N -2.5764 0.4323 -2.8923
C -1.5952 0.5110 -2.2887
C -0.3517 0.6190 -1.5375
C -0.4386 -0.0812 -0.1949
O -1.3966 -0.6754 0.2170
C 0.8427 0.0247 0.6401
O 1.8057 0.6206 0.2440
C 0.8356 -0.6724 2.0188
F 0.6201 -1.9753 1.8704
F -0.1217 -0.1581 2.7840
F 1.9978 -0.5015 2.6228
H 0.4735 0.1897 -2.1071
H -0.0951 1.6667 -1.3765